# Calculated bond strengths (gas phase, 298.15 K, some bonds left out, ±0.02 eV)

## CC(=O)C(=O)CC#N

bond	radicals formed	bond dissociation enthalpy (eV)
C-C	[CH2]C(=O)C(C)=O + [C]#N	4.765
C-H	[CH2]C(=O)C(=O)CC#N + hydrogen atom ([H])	4.125
C-H	CC(=O)C(=O)[CH]C#N + hydrogen atom ([H])	3.865
C-C	methyl radical ([CH3]) + N#CCC(=O)[C]=O	3.719
C-C	acetyl radical (C[C]=O) + N#CC[C]=O	3.246
C-C	CC(=O)[C]=O + [CH2]C#N	3.195

## CC(=O)C(=O)CF

bond	radicals formed	bond dissociation enthalpy (eV)
C-F	[CH2]C(=O)C(C)=O + fluorine atom ([F])	4.374
C-H	[CH2]C(=O)C(=O)CF + hydrogen atom ([H])	4.123
C-H	CC(=O)C(=O)[CH]F + hydrogen atom ([H])	3.868
C-C	methyl radical ([CH3]) + O=[C]C(=O)CF	3.653
C-C	CC(=O)[C]=O + [CH2]F	3.528
C-C	acetyl radical (C[C]=O) + O=[C]CF	3.169

## CC(=O)C(=O)[N+](=O)[O-]

bond	radicals formed	bond dissociation enthalpy (eV)
C-H	[CH2]C(=O)C(=O)[N+](=O)[O-] + hydrogen atom ([H])	4.132
C-C	methyl radical ([CH3]) + O=[C]C(=O)[N+](=O)[O-]	3.466
C-N	CC(=O)[C]=O + O=[N+][O-]	1.936